Heats of reaction (computed, gas phase, 298.15 K, machine-learned potential, ±3 kJ/mol)

reaction: ΔH (kJ/mol), Gibbs energy of reaction (kJ/mol)
C=CC=C(C=O)C(=O)CCl + ClCl → C=CC=C(C=O)C(=O)C(Cl)Cl + Cl: -100, -97
C=CC=C(C=O)C(=O)CCl + CN → C=CC=C(C=O)C(CCl)=NC + O: -9, -5
N#CN1CC(C(=O)O)CC1=O + CN → CNC(=O)C1CC(=O)N(C#N)C1 + O: -34, -31
N#CN1CC(C(=O)O)CC1=O + CO → COC(=O)C1CC(=O)N(C#N)C1 + O: -23, -18
COC(=O)N1CCN(C(=O)O)CC1 + CO → COC(=O)N1CCN(C(=O)OC)CC1 + O: -17, -12
COC(=O)N1CCN(C(=O)O)CC1 + ClCl → COC(=O)N1CCN(C(=O)O)CC1Cl + Cl: -134, -130
CSc1cnc(C#N)nc1 + O[N+](=O)[O-] → CSc1cnc(C#N)nc1[N+](=O)[O-] + O: -88, -84
CSc1cnc(C#N)nc1 + OO → CS(=O)c1cnc(C#N)nc1 + O: -197, -191